Computed bond strengths (isolated molecules, 298.15 K, ±1.9 kJ/mol):

**CC#CC[N+](=O)[O-]**

bond,radicals formed,bond dissociation enthalpy (kJ/mol)
C-N,[CH2]C#CC + O=[N+][O-],191
C-H,CC#C[CH][N+](=O)[O-] + [H],360
C-H,[CH2]C#CC[N+](=O)[O-] + [H],385
C-C,[C]#CC + [CH2][N+](=O)[O-],505
C-C,[CH3] + [C]#CC[N+](=O)[O-],536

**N=C(N)CCF**

bond,radicals formed,bond dissociation enthalpy (kJ/mol)
C-C,[CH2]C(=N)N + [CH2]F,357
C-C,N=[C]N + [CH2]CF,379
C-H,N=C(N)[CH]CF + [H],392
N-H,[N]=C(N)CCF + [H],400
C-N,N=[C]CCF + [NH2],405
C-H,N=C(N)C[CH]F + [H],417
N-H,[NH]C(=N)CCF + [H],423
C-F,[CH2]CC(=N)N + [F],474

**CSCC(C)C[N+](=O)[O-]**

bond,radicals formed,bond dissociation enthalpy (kJ/mol)
C-N,[CH2]C(C)CSC + O=[N+][O-],264
C-S,C[S] + [CH2]C(C)C[N+](=O)[O-],308
C-S,[CH3] + CC(C[S])C[N+](=O)[O-],309
C-C,[CH2]SC + C[CH]C[N+](=O)[O-],339
C-C,CSC[CH]C[N+](=O)[O-] + [CH3],368
C-C,C[CH]CSC + [CH2][N+](=O)[O-],371
C-H,CS[CH]C(C)C[N+](=O)[O-] + [H],389
C-H,[CH2]SCC(C)C[N+](=O)[O-] + [H],394
C-H,CSC[C](C)C[N+](=O)[O-] + [H],400
C-H,CSCC(C)[CH][N+](=O)[O-] + [H],406
C-H,[CH2]C(CSC)C[N+](=O)[O-] + [H],428

**CC(C)C=CC=N**

bond,radicals formed,bond dissociation enthalpy (kJ/mol)
C-C,[CH3] + C[CH]C=CC=N,294
C-H,C[C](C)C=CC=N + [H],330
N-H,CC(C)C=CC=[N] + [H],381
C-H,CC(C)C=C[C]=N + [H],404
C-C,C[CH]C + [CH]=CC=N,421
C-H,[CH2]C(C)C=CC=N + [H],427
C-C,[CH]=CC(C)C + [CH]=N,435
C-H,CC(C)C=[C]C=N + [H],443
C-H,CC(C)[C]=CC=N + [H],455

**CC(=O)OCOB(O)O**

bond,radicals formed,bond dissociation enthalpy (kJ/mol)
C-O,CC([O])=O + [CH2]OB(O)O,380
C-C,[CH3] + O=[C]OCOB(O)O,396
C-O,C[C]=O + [O]COB(O)O,407
C-H,[CH2]C(=O)OCOB(O)O + [H],417
C-H,CC(=O)O[CH]OB(O)O + [H],418
C-O,[CH2]OC(C)=O + [O]B(O)O,419
O-H,CC(=O)OCOB([O])O + [H],499
B-O,CC(=O)OC[O] + O[B]O,565
B-O,CC(=O)OCO[B]O + [OH],642

**CN1CCCC1S**

bond,radicals formed,bond dissociation enthalpy (kJ/mol)
C-S,CN1[CH]CCC1 + [SH],284
C-N,[CH3] + SC1CCC[N]1,324
S-H,CN1CCCC1[S] + [H],364
C-H,CN1CCC[C]1S + [H],367
C-H,CN1[CH]CCC1S + [H],380
C-H,[CH2]N1CCCC1S + [H],388
C-H,CN1CC[CH]C1S + [H],402
C-H,CN1C[CH]CC1S + [H],406

**CC(=O)C1CCOC1=O**

bond,radicals formed,bond dissociation enthalpy (kJ/mol)
C-C,C[C]=O + O=C1[CH]CCO1,330
C-C,[CH3] + O=[C]C1CCOC1=O,370
C-H,CC(=O)[C]1CCOC1=O + [H],376
C-H,[CH2]C(=O)C1CCOC1=O + [H],403
C-H,CC(=O)C1C[CH]OC1=O + [H],410
C-H,CC(=O)C1[CH]COC1=O + [H],419

**CC(=O)NCC#CCF**

bond,radicals formed,bond dissociation enthalpy (kJ/mol)
C-H,CC(=O)N[CH]C#CCF + [H],341
C-N,CC([NH])=O + [CH2]C#CCF,344
C-C,[CH3] + O=[C]NCC#CCF,371
C-H,CC(=O)NCC#C[CH]F + [H],373
C-N,C[C]=O + [NH]CC#CCF,403
C-F,[CH2]C#CCNC(C)=O + [F],409
C-H,[CH2]C(=O)NCC#CCF + [H],413
N-H,CC(=O)[N]CC#CCF + [H],453
C-C,[CH2]NC(C)=O + [C]#CCF,489
C-C,[C]#CCNC(C)=O + [CH2]F,517